Calculated positions (Å), relaxed positions (Å), forces (eV/Å, ±0.009) and work on the way back, half of force times distance (eV), distorted molecules. Atoms in the order of the SMILES, hydrogens last

CC(C)c1cccc(/C=C/CCl)c1

{"atoms": ["C", "C", "C", "C", "C", "C", "C", "C", "C", "C", "C", "Cl", "C", "H", "H", "H", "H", "H", "H", "H", "H", "H", "H", "H", "H", "H", "H", "H"],
 "positions": [[-2.855, 1.288, 1.315], [-1.522, 0.77, 2.105], [-0.785, 1.945, 2.666], [-0.793, -0.228, 1.247], [-0.7, -1.613, 1.624], [0.124, -2.441, 0.865], [0.79, -1.904, -0.335], [0.591, -0.627, -0.694], [1.369, -0.028, -1.819], [1.984, -0.701, -2.753], [2.551, 0.068, -3.962], [4.348, -0.206, -3.924], [-0.113, 0.164, 0.085], [-2.524, 1.768, 0.491], [-3.462, 1.906, 1.946], [-3.354, 0.316, 1.047], [-1.963, 0.145, 2.973], [0.085, 1.595, 3.185], [-1.403, 2.522, 3.315], [-0.358, 2.462, 1.854], [-1.093, -1.942, 2.547], [0.207, -3.428, 1.058], [1.318, -2.632, -0.934], [1.233, 1.013, -1.91], [2.08, -1.778, -2.744], [2.286, -0.446, -4.89], [2.381, 1.058, -4.038], [-0.152, 1.318, -0.114]],
 "relaxed_positions": [[-2.834, 1.214, 1.337], [-1.617, 0.712, 2.112], [-0.794, 1.884, 2.645], [-0.779, -0.221, 1.269], [-0.649, -1.564, 1.606], [0.12, -2.423, 0.822], [0.765, -1.952, -0.308], [0.649, -0.604, -0.673], [1.303, -0.041, -1.859], [1.97, -0.717, -2.801], [2.585, -0.046, -3.973], [4.376, -0.233, -3.945], [-0.121, 0.24, 0.127], [-2.524, 1.799, 0.47], [-3.454, 1.851, 1.967], [-3.442, 0.383, 0.98], [-1.976, 0.135, 2.968], [0.07, 1.534, 3.207], [-1.401, 2.511, 3.298], [-0.432, 2.509, 1.826], [-1.148, -1.943, 2.489], [0.216, -3.463, 1.1], [1.366, -2.626, -0.901], [1.218, 1.036, -1.968], [2.09, -1.792, -2.745], [2.265, -0.485, -4.915], [2.382, 1.02, -3.978], [-0.207, 1.283, -0.155]],
 "forces": [[0.944, -3.935, 2.852], [-3.597, -1.155, 0.78], [0.834, -1.399, -0.158], [0.708, -1.066, 0.15], [1.206, 1.719, -1.282], [0.231, 4.022, -2.842], [-1.636, -3.885, 2.771], [3.363, -0.108, -2.849], [-1.951, -0.626, 1.406], [0.903, 0.835, -2.343], [1.003, -5.221, 0.612], [0.087, 0.332, -0.056], [-2.957, 5.269, 2.858], [0.718, 1.664, -2.8], [-0.308, 0.23, 0.263], [0.005, 1.271, 0.027], [0.753, 0.968, -1.087], [0.419, -0.186, 0.766], [-0.327, 0.594, 0.202], [0.152, 1.378, -0.93], [-0.642, -0.333, 0.707], [0.421, -2.983, 0.779], [0.277, 0.218, -0.016], [0.112, 1.158, -0.135], [0.112, 0.073, -0.139], [-0.263, 0.269, 0.179], [-0.67, 3.128, 0.229], [0.102, -2.231, 0.057]],
 "work": [[0.187], [0.207], [0.041], [0.003], [0.084], [0.097], [0.151], [0.066], [0.04], [0.043], [0.311], [-0.003], [0.272], [0.055], [-0.005], [0.041], [-0.007], [0.011], [-0.005], [0.04], [-0.003], [0.07], [0.007], [0.016], [0.0], [-0.005], [-0.053], [0.035]]}

Sum of the work: 1.699 eV. Energy above the relaxed shape: 1.693 eV

O=C(O)CCCOP(=O)(O)O

{"atoms": ["O", "C", "O", "C", "C", "C", "O", "P", "O", "O", "O", "H", "H", "H", "H", "H", "H", "H", "H", "H"],
 "positions": [[-0.56, -0.722, 1.719], [0.105, -1.519, 1.016], [1.108, -2.335, 1.413], [-0.122, -1.744, -0.532], [-1.255, -0.941, -1.028], [-0.897, 0.466, -1.46], [-0.633, 1.565, -0.429], [0.571, 1.751, 0.454], [1.692, 0.817, 0.182], [0.177, 1.863, 1.96], [1.055, 3.287, -0.19], [1.308, -2.022, 2.353], [0.838, -1.401, -0.975], [-0.322, -2.875, -0.544], [-1.525, -1.187, -1.893], [-2.008, -0.839, -0.39], [0.175, 0.586, -2.021], [-1.415, 0.894, -2.151], [-0.241, 1.103, 2.187], [1.881, 3.242, -0.068]],
 "relaxed_positions": [[-0.553, -0.795, 1.764], [0.115, -1.496, 1.039], [1.127, -2.237, 1.5], [-0.087, -1.705, -0.434], [-1.175, -0.85, -1.074], [-0.763, 0.557, -1.468], [-0.725, 1.442, -0.339], [0.622, 1.741, 0.414], [1.695, 0.788, 0.128], [0.155, 1.896, 1.9], [0.976, 3.233, 0.039], [1.212, -2.042, 2.441], [0.88, -1.545, -0.909], [-0.323, -2.764, -0.554], [-1.491, -1.347, -1.993], [-2.047, -0.794, -0.422], [0.206, 0.552, -1.966], [-1.504, 0.984, -2.139], [-0.24, 1.063, 2.201], [1.917, 3.319, -0.129]],
 "forces": [[2.065, -2.44, -1.334], [-1.187, 1.118, -0.784], [-0.702, 1.899, 2.207], [0.87, -1.176, 2.729], [4.7, 3.959, 3.179], [8.386, 0.281, 3.279], [-3.659, -1.593, -1.1], [4.236, 1.549, -2.397], [-0.854, 0.37, 0.56], [1.725, 4.539, -1.588], [-10.865, -2.281, 0.968], [-0.186, -0.814, -1.538], [-0.549, -0.813, 0.058], [0.552, 1.591, -0.614], [-2.745, -3.26, -6.838], [-3.387, -0.169, 2.675], [-2.096, -1.333, 1.22], [-4.355, 2.505, -3.382], [-2.137, -3.918, 1.451], [10.188, -0.015, 1.248]],
 "work": [[0.066], [-0.002], [0.182], [0.126], [0.295], [0.562], [0.217], [0.148], [-0.022], [0.104], [0.602], [-0.051], [0.049], [0.091], [0.556], [0.019], [0.024], [0.286], [0.087], [0.145]]}

Sum of the work: 3.485 eV. Energy above the relaxed shape: 3.728 eV